Vibrations (computed, isolated molecules, harmonic)

C1C[C@H]2CC[C@@H]3CCS[C@@]23CCN1, C11H19NS:

Vibrational wavenumbers, cm⁻¹: 97, 129, 166, 174, 211, 249, 280, 303, 357, 390, 403, 436, 460, 495, 508, 540, 568, 596, 616, 698, 760, 802, 808, 841, 863, 891, 915, 932, 940, 958, 966, 976, 1006, 1046, 1054, 1073, 1092, 1120, 1127, 1134, 1163, 1173, 1188, 1206, 1217, 1234, 1248, 1259, 1266, 1271, 1310, 1315, 1319, 1332, 1346, 1357, 1367, 1378, 1402, 1416, 1428, 1457, 1484, 1484, 1490, 1494, 1497, 1500, 1511, 1511, 1517, 2984, 2989, 2990, 3019, 3031, 3035, 3043, 3058, 3061, 3072, 3076, 3076, 3077, 3086, 3097, 3104, 3106, 3130, 3560
Zero-point energy: 7.917 eV
Entropy at 298.15 K (vibrations below 60 cm^-1 counted as 60): 427.8 J/(mol K)
Rotational constants (GHz): 1.028, 0.708, 0.566

C1C[C@H]2CC[C@H]3CCSC[C@@]23C1, C11H18S:

Vibrational wavenumbers, cm⁻¹: 119, 129, 168, 193, 201, 260, 286, 333, 358, 382, 448, 501, 548, 554, 614, 653, 694, 738, 768, 784, 820, 844, 880, 884, 903, 909, 948, 967, 974, 996, 1005, 1030, 1048, 1076, 1106, 1116, 1145, 1150, 1157, 1182, 1207, 1221, 1246, 1255, 1261, 1276, 1280, 1285, 1307, 1318, 1320, 1326, 1336, 1355, 1366, 1383, 1406, 1415, 1467, 1472, 1482, 1494, 1498, 1507, 1520, 1523, 2979, 3013, 3024, 3042, 3043, 3049, 3050, 3054, 3061, 3064, 3070, 3089, 3091, 3102, 3106, 3108, 3112, 3116
Zero-point energy: 7.412 eV
Entropy at 298.15 K (vibrations below 60 cm^-1 counted as 60): 412.4 J/(mol K)
Rotational constants (GHz): 1.255, 0.784, 0.610